# Electron affinities of radicals (computed, gas phase, 298.15 K, ±0.5 kcal/mol)

radical         anion            electron affinity (kcal/mol)
[O]N=Cn1nccn1   [O-]N=Cn1nccn1   48.4
[O]N=Cn1ncnn1   [O-]N=Cn1ncnn1   57.1
[O]N=Cn1cncn1   [O-]N=Cn1cncn1   57.9
[O]N=Cn1cnnc1O  [O-]N=Cn1cnnc1O  66.4
[O]c1nncn1C=NO  [O-]c1nncn1C=NO  70.8